# Reaction thermochemistry (computed, isolated molecules, 298.15 K, ±0.04 eV)

reaction: ΔH (eV), ΔG (eV), log10 K
- CC(=O)Nc1ccc2nc(C(=O)O)[nH]c2c1 + chlorine (ClCl) = CC(=O)Nc1cc(Cl)c2nc(C(=O)O)[nH]c2c1 + hydrogen chloride (Cl): -1.201, -1.179, 19.9
- CC(=O)Nc1ccc2nc(C(C)(C)C)[nH]c2c1 + water (O) = acetic acid (CC(=O)O) + CC(C)(C)c1nc2ccc(N)cc2[nH]1: 0.136, 0.067, -1.1
- CC(=O)Nc1ccc2nc(C(C)=O)[nH]c2c1 + hydrogen cyanide (C#N) = CC(=O)Nc1ccc2nc(C(C)(O)C#N)[nH]c2c1: -0.270, 0.246, -4.2
- CC(=O)Nc1ccc2nc(C(F)(F)F)[nH]c2c1 + nitric acid (O[N+](=O)[O-]) = CC(=O)Nc1cc([N+](=O)[O-])c2nc(C(F)(F)F)[nH]c2c1 + water (O): -1.060, -0.995, 16.8
- CC(=O)Nc1ccc2nc(C)[nH]c2c1 + chlorine (ClCl) = CC(=O)Nc1ccc2nc(CCl)[nH]c2c1 + hydrogen chloride (Cl): -1.126, -1.085, 18.3
- CC(=O)Nc1ccc2nc(C=O)[nH]c2c1 + chlorine (ClCl) = CC(=O)Nc1cc2[nH]c(C=O)nc2cc1Cl + hydrogen chloride (Cl): -1.273, -1.246, 21.1